Reaction enthalpies from bond strengths, computed (isolated molecules, 298.15 K, bond dissociation enthalpies in kJ/mol, from a machine-learned potential, ±2 kJ/mol)

CS(=O)(=O)CNCCl + OO → CS(=O)(=O)O + OCNCCl: ΔH -288.2 kJ/mol
  broken: S-C in CS(=O)(=O)CNCCl 273.0, O-O in OO 209.5
  formed: S-O in CS(=O)(=O)O 378.3, C-O in OCNCCl 392.4

CC(=O)c1cc(S)[nH]n1 + [H][H] → O=Cc1cc(S)[nH]n1 + C: ΔH -21.7 kJ/mol
  broken: C-C in CC(=O)c1cc(S)[nH]n1 366.9, H-H in [H][H] 435.4
  formed: C-H in O=Cc1cc(S)[nH]n1 386.0, C-H in C 438.0